Molecules in contact, calculated (isolated molecules, best geometry found, against the relaxed molecules far apart, from a machine-learned potential, ±0.1 kcal/mol)

pair,binding energy (kcal/mol),closest contact
O=C(O)NCCl with C#N,5.7,O···H 2.03 Å